# Tautomeric equilibria, calculated (gas phase, 298.15 K, ±2 kJ/mol)

tautomer A	tautomer B	ΔH (A to B) (kJ/mol)	ΔG (A to B) (kJ/mol)	B at equilibrium (%)
O=C(O)CN=C(O)OCCO	O=C(O)CNC(=O)OCCO	-79.0	-81.2	>99
OCCOC(O)=NC=C(O)O	O=C(O)CNC(=O)OCCO	-169.8	-167.9	>99
O=C(NC=C(O)O)OCCO	O=C(O)CNC(=O)OCCO	-96.3	-97.2	>99
CC(=O)c1cnc(C(C)(C)C)[nH]1	CC(=O)c1c[nH]c(C(C)(C)C)n1	8.0	8.5	3
CC(O)=C1C=NC(C(C)(C)C)=N1	CC(=O)c1c[nH]c(C(C)(C)C)n1	-51.5	-54.3	>99
C=C(O)c1cnc(C(C)(C)C)[nH]1	CC(=O)c1c[nH]c(C(C)(C)C)n1	-56.6	-58.8	>99
C=C(O)c1c[nH]c(C(C)(C)C)n1	CC(=O)c1c[nH]c(C(C)(C)C)n1	-46.7	-50.1	>99
CC(=O)NC=C(O)SCBr	CC(=O)NCC(=O)SCBr	-46.8	-52.8	>99
C=C(O)NC=C(O)SCBr	CC(=O)NCC(=O)SCBr	-155.1	-157.5	>99
C=C(O)NCC(=O)SCBr	CC(=O)NCC(=O)SCBr	-101.3	-105.6	>99
CC(O)=NC=C(O)SCBr	CC(=O)NCC(=O)SCBr	-92.3	-95.5	>99
C#CCOC(O)=C(N)OC	C#CCOC(=O)C(N)OC	-107.6	-107.5	>99
C#CCOC(O)C(=N)OC	C#CCOC(=O)C(N)OC	-44.8	-44.4	>99